Bonds broken and formed (computed, gas phase, 298.15 K, bond dissociation enthalpies in kJ/mol, ±2 kJ/mol):

COC(=O)CC(=O)c1cccc(C(N)=O)c1 + hydrogen, [H][H] -> ammonia, N + COC(=O)CC(=O)c1cccc(C=O)c1; broken N-C in COC(=O)CC(=O)c1cccc(C(N)=O)c1 419.2, H-H in hydrogen, [H][H] 435.4; formed N-H in ammonia, N 448.6, C-H in COC(=O)CC(=O)c1cccc(C=O)c1 382.4; ΔH 854.6 - 831.0 = 23.6 kJ/mol

CC(=O)OC(C)CO + ammonia, N -> CC(CO)OC(=O)CN + hydrogen, [H][H]; broken C-H in CC(=O)OC(C)CO 412.1, N-H in ammonia, N 448.6; formed C-N in CC(CO)OC(=O)CN 345.0, H-H in hydrogen, [H][H] 435.4; ΔH 860.7 - 780.4 = 80.3 kJ/mol

O=[N+]([O-])c1cocc1C1CC1 + hydrogen chloride, Cl -> chlorocyclopropane, ClC1CC1 + O=[N+]([O-])c1ccoc1; broken C-C in O=[N+]([O-])c1cocc1C1CC1 510.8, Cl-H in hydrogen chloride, Cl 431.1; formed C-Cl in chlorocyclopropane, ClC1CC1 383.8, C-H in O=[N+]([O-])c1ccoc1 513.5; ΔH 941.9 - 897.3 = 44.6 kJ/mol

CSCCc1cccc(CN)c1 + chloromethane, CCl -> CCCSC + NCc1cccc(Cl)c1; broken C-C in CSCCc1cccc(CN)c1 428.8, C-Cl in chloromethane, CCl 349.7; formed C-C in CCCSC 370.3, C-Cl in NCc1cccc(Cl)c1 406.0; ΔH 778.5 - 776.3 = 2.2 kJ/mol